Tautomers (computed, gas phase, 298.15 K, ±0.5 kcal/mol):

| tautomer A | tautomer B | ΔH (A to B) (kcal/mol) | ΔG (A to B) (kcal/mol) | B at equilibrium (%) |
| --- | --- | --- | --- | --- |
| N=C(C=[N+]([O-])O)OCC=O | N=C(C[N+](=O)[O-])OCC=O | -7.3 | -7.3 | >99 |
| N=C(C[N+](=O)[O-])OC=CO | N=C(C[N+](=O)[O-])OCC=O | -7.8 | -7.4 | >99 |
| N=C(C=[N+]([O-])O)OC=CO | N=C(C[N+](=O)[O-])OCC=O | -13.5 | -14.2 | >99 |